**Calculated reaction enthalpies from bond strengths (gas phase, 298.15 K, bond dissociation enthalpies in kJ/mol, ±2 kJ/mol)**

O=CC1CCCCN1 + CCl → CC=O + ClC1CCCCN1
Broken: C-C in O=CC1CCCCN1 316, C-Cl in CCl 350
Formed: C-C in CC=O 353, C-Cl in ClC1CCCCN1 350
ΔH = 666 - 703 = -37 kJ/mol

FC(F)(F)c1ccc(C2CC2)cc1 + [H][H] → FC(F)c1ccc(C2CC2)cc1 + F
Broken: C-F in FC(F)(F)c1ccc(C2CC2)cc1 500, H-H in [H][H] 435
Formed: C-H in FC(F)c1ccc(C2CC2)cc1 392, F-H in F 570
ΔH = 935 - 962 = -27 kJ/mol